## Reaction enthalpies from bond strengths, calculated (gas phase, 298.15 K, bond dissociation enthalpies in kJ/mol, machine-learned potential, ±2 kJ/mol)

CCC1CCNCC1 + water (O) → CCC1CCN(O)CC1 + hydrogen ([H][H])
Broken: N-H in CCC1CCNCC1 398.1, O-H in water (O) 496.4
Formed: N-O in CCC1CCN(O)CC1 266.0, H-H in hydrogen ([H][H]) 435.4
ΔH = 894.5 - 701.4 = 193.1 kJ/mol

C#Cc1csc(Cl)n1 + chloromethane (CCl) → propyne (C#CC) + Clc1csc(Cl)n1
Broken: C-C in C#Cc1csc(Cl)n1 586.6, C-Cl in chloromethane (CCl) 349.7
Formed: C-C in propyne (C#CC) 528.0, C-Cl in Clc1csc(Cl)n1 404.1
ΔH = 936.3 - 932.1 = 4.2 kJ/mol

CC(=O)CC(=O)CC=O + water (O) → O=CCC(=O)CO + acetaldehyde (CC=O)
Broken: C-C in CC(=O)CC(=O)CC=O 325.5, O-H in water (O) 496.4
Formed: C-O in O=CCC(=O)CO 374.0, C-H in acetaldehyde (CC=O) 372.9
ΔH = 821.9 - 746.9 = 75.0 kJ/mol